Bonds broken and formed (calculated, gas phase, 298.15 K, bond dissociation enthalpies in kcal/mol, ±0.6 kcal/mol):

OCc1ccn[nH]1 + chloromethane, CCl → methane, C + OCc1cc(Cl)n[nH]1
Broken: H-C in OCc1ccn[nH]1 117.3, C-Cl in chloromethane, CCl 83.6
Formed: H-C in methane, C 104.7, C-Cl in OCc1cc(Cl)n[nH]1 99.7
ΔH = 200.9 - 204.4 = -3.5 kcal/mol

C[Si](C)(C)c1cc(NCc2nnsn2)cc(C(=O)O)c1 + hydrogen chloride, Cl → C[Si](C)(C)c1cc(NCc2nnsn2)cc(C(=O)O)c1Cl + hydrogen, [H][H]
Broken: C-H in C[Si](C)(C)c1cc(NCc2nnsn2)cc(C(=O)O)c1 113.1, Cl-H in hydrogen chloride, Cl 103.0
Formed: C-Cl in C[Si](C)(C)c1cc(NCc2nnsn2)cc(C(=O)O)c1Cl 91.4, H-H in hydrogen, [H][H] 104.1
ΔH = 216.1 - 195.5 = 20.6 kcal/mol

C=CCCC(=O)C(=O)CCN + hydrogen fluoride, F → NCCF + C=CCCC(=O)C=O
Broken: C-C in C=CCCC(=O)C(=O)CCN 85.4, F-H in hydrogen fluoride, F 136.3
Formed: C-F in NCCF 113.9, C-H in C=CCCC(=O)C=O 88.3
ΔH = 221.7 - 202.2 = 19.5 kcal/mol

CC(=O)Nc1cnc(OC(C)=O)nc1 + bromine, BrBr → CC(=O)OBr + CC(=O)Nc1cnc(Br)nc1
Broken: O-C in CC(=O)Nc1cnc(OC(C)=O)nc1 101.4, Br-Br in bromine, BrBr 46.0
Formed: O-Br in CC(=O)OBr 42.5, C-Br in CC(=O)Nc1cnc(Br)nc1 78.4
ΔH = 147.4 - 120.9 = 26.5 kcal/mol

COC(=O)CC(=O)CC(=O)OO + water, O → O=C(O)CC(=O)OO + methyl acetate, COC(C)=O
Broken: C-C in COC(=O)CC(=O)CC(=O)OO 81.1, O-H in water, O 118.6
Formed: C-O in O=C(O)CC(=O)OO 109.5, C-H in methyl acetate, COC(C)=O 98.5
ΔH = 199.7 - 208.0 = -8.3 kcal/mol